Bond lengths and angles (computed, gas phase, atoms numbered as in the SMILES, hydrogens last):

C[C@@H]1C[C@@]2(C(N)=O)CCC[C@H]2C[C@H]1N(C)C:

bond     length (Å)
C1-C2    1.522
C2-C3    1.529
C3-C4    1.536
C4-C5    1.534
C5-N6    1.365
C5=O7    1.217
C4-C8    1.538
C8-C9    1.538
C9-C10   1.550
C10-C11  1.536
C11-C12  1.527
C12-C13  1.530
C13-N14  1.465
N14-C15  1.451
N14-C16  1.450
C13-C2   1.530
C11-C4   1.537

angle      value (degrees)
C1-C2-C3   109.8
C1-C2-C13  112.4
C3-C2-C13  109.1
C2-C3-C4   114.9
C3-C4-C5   107.1
C3-C4-C8   114.8
C3-C4-C11  113.1
C5-C4-C8   110.8
C5-C4-C11  108.8
C8-C4-C11  102.2
C4-C5-N6   115.5
C4-C5-O7   123.4
N6-C5-O7   121.0
C4-C8-C9   104.4

C[C@@H]1C[C@]2(C(N)=O)CCC[C@@H]2C[C@@H]1N(C)C:

bond     length (Å)
C1-C2    1.525
C2-C3    1.537
C3-C4    1.526
C4-C5    1.528
C5-N6    1.361
C5=O7    1.218
C4-C8    1.559
C8-C9    1.528
C9-C10   1.524
C10-C11  1.528
C11-C12  1.528
C12-C13  1.527
C13-N14  1.465
N14-C15  1.456
N14-C16  1.455
C13-C2   1.549
C11-C4   1.555

angle      value (degrees)
C1-C2-C3   108.5
C1-C2-C13  113.0
C3-C2-C13  110.1
C2-C3-C4   114.8
C3-C4-C5   114.3
C3-C4-C8   111.2
C3-C4-C11  108.6
C5-C4-C8   106.8
C5-C4-C11  110.6
C8-C4-C11  104.9
C4-C5-N6   116.4
C4-C5-O7   122.5
N6-C5-O7   121.0
C4-C8-C9   105.3

C[C@@H]1C[C@@]2([C@H](O)Cl)CC[C@@H]2NC[C@@H]1N(C)C(F)(F)F:

bond     length (Å)
C1-C2    1.531
C2-C3    1.548
C3-C4    1.521
C4-C5    1.515
C5-O6    1.390
C5-Cl7   1.823
C4-C8    1.555
C8-C9    1.553
C9-C10   1.532
C10-N11  1.436
N11-C12  1.471
C12-C13  1.542
C13-N14  1.484
N14-C15  1.463
N14-C16  1.393
C16-F17  1.334
C16-F18  1.359
C16-F19  1.336
C13-C2   1.553
C10-C4   1.560

angle      value (degrees)
C1-C2-C3   113.6
C1-C2-C13  113.0
C3-C2-C13  115.8
C2-C3-C4   116.6
C3-C4-C5   112.5
C3-C4-C8   119.5
C3-C4-C10  110.4
C5-C4-C8   111.3
C5-C4-C10  114.5
C8-C4-C10  86.3
C4-C5-O6   111.1
C4-C5-Cl7  109.8
O6-C5-Cl7  109.3
C4-C8-C9   89.8

C[C@@H]1C[C@]2([C@@H](O)Cl)CC[C@H]2NC[C@H]1N(C)C(F)(F)F:

bond     length (Å)
C1-C2    1.527
C2-C3    1.542
C3-C4    1.519
C4-C5    1.532
C5-O6    1.393
C5-Cl7   1.791
C4-C8    1.555
C8-C9    1.550
C9-C10   1.536
C10-N11  1.450
N11-C12  1.476
C12-C13  1.553
C13-N14  1.475
N14-C15  1.459
N14-C16  1.391
C16-F17  1.335
C16-F18  1.333
C16-F19  1.364
C13-C2   1.550
C10-C4   1.548

angle      value (degrees)
C1-C2-C3   107.7
C1-C2-C13  111.2
C3-C2-C13  114.1
C2-C3-C4   115.9
C3-C4-C5   111.2
C3-C4-C8   119.3
C3-C4-C10  112.3
C5-C4-C8   111.9
C5-C4-C10  113.3
C8-C4-C10  86.7
C4-C5-O6   114.5
C4-C5-Cl7  109.9
O6-C5-Cl7  107.2
C4-C8-C9   89.7

C[C@@H]1C[C@@]2(/C=N\O)CNN[C@H]2S1:

bond     length (Å)
C1-C2    1.521
C2-C3    1.527
C3-C4    1.541
C4-C5    1.501
C5=N6    1.276
N6-O7    1.406
C4-C8    1.549
C8-N9    1.481
N9-N10   1.431
N10-C11  1.462
C11-S12  1.801
S12-C2   1.835
C11-C4   1.540

angle      value (degrees)
C1-C2-C3   114.6
C1-C2-S12  111.5
C3-C2-S12  105.3
C2-C3-C4   109.7
C3-C4-C5   112.4
C3-C4-C8   112.0
C3-C4-C11  105.1
C5-C4-C8   113.5
C5-C4-C11  111.0
C8-C4-C11  102.0
C4-C5-N6   127.4
C5-N6-O7   111.1
C4-C8-N9   106.5
C8-N9-N10  108.6

C[C@@H]1C[C@]2(/C=N/O)CNN[C@H]2S1:

bond     length (Å)
C1-C2    1.517
C2-C3    1.548
C3-C4    1.515
C4-C5    1.504
C5=N6    1.272
N6-O7    1.402
C4-C8    1.526
C8-N9    1.501
N9-N10   1.465
N10-C11  1.446
C11-S12  1.798
S12-C2   1.860
C11-C4   1.532

angle      value (degrees)
C1-C2-C3   112.8
C1-C2-S12  111.3
C3-C2-S12  107.8
C2-C3-C4   105.9
C3-C4-C5   111.9
C3-C4-C8   124.5
C3-C4-C11  102.3
C5-C4-C8   107.8
C5-C4-C11  111.8
C8-C4-C11  97.0
C4-C5-N6   120.3
C5-N6-O7   110.5
C4-C8-N9   102.4
C8-N9-N10  109.5